Distorted molecules, calculated positions (bohr) and forces (hartree/bohr, ±0.00018). Atoms in the order of the SMILES, hydrogens last

CC(=O)OC(C)=[N+]=[N-]

Energy above the relaxed shape: 0.1356 hartree

C1: at (-3.223, -1.450, 3.096); force (-0.0001, 0.0015, 0.0001)
C2: at (-1.915, -0.701, 0.704); force (0.0009, 0.0002, 0.0016)
O3: at (-2.545, -1.215, -1.405); force (0.0016, 0.0003, -0.0009)
O4: at (0.201, 0.702, 1.245); force (-0.0020, -0.0212, 0.0240)
C5: at (1.634, 1.415, -0.840); force (0.0988, -0.4172, 0.1681)
C6: at (3.347, -0.406, -2.112); force (0.0147, -0.0156, 0.0056)
N7: at (1.142, 3.186, -1.652); force (-0.1429, 0.6050, -0.2632)
N8: at (0.627, 5.543, -2.624); force (0.0324, -0.1543, 0.0623)
H9: at (-3.586, 0.219, 4.241); force (0.0000, -0.0002, -0.0002)
H10: at (-2.001, -2.697, 4.179); force (0.0004, -0.0003, 0.0001)
H11: at (-4.976, -2.404, 2.642); force (-0.0002, -0.0001, -0.0003)
H12: at (2.284, -1.954, -2.964); force (-0.0018, 0.0021, 0.0022)
H13: at (4.405, 0.553, -3.589); force (-0.0016, 0.0010, 0.0010)
H14: at (4.689, -1.186, -0.759); force (-0.0002, -0.0012, -0.0003)

COC(=O)[C@@H](F)CCF

Energy above the relaxed shape: 0.0093 hartree

C1: at (-3.623, 3.364, 2.870); force (0.0002, -0.0007, 0.0000)
O2: at (-2.454, 1.835, 0.960); force (-0.0006, 0.0001, 0.0002)
C3: at (0.026, 2.250, 0.662); force (0.0005, 0.0005, -0.0004)
O4: at (1.236, 3.764, 1.834); force (0.0000, 0.0001, 0.0002)
C5: at (1.066, 0.472, -1.329); force (-0.0010, 0.0013, 0.0017)
F6: at (3.437, 1.292, -2.014); force (0.0001, -0.0002, -0.0001)
C7: at (1.250, -2.206, -0.325); force (0.0162, -0.0007, -0.0105)
C8: at (2.338, -3.968, -2.380); force (-0.1015, -0.0401, 0.0489)
F9: at (0.464, -4.109, -4.290); force (0.0159, 0.0036, 0.0020)
H10: at (-3.455, 5.351, 2.387); force (0.0001, 0.0003, -0.0002)
H11: at (-2.728, 3.031, 4.688); force (0.0001, 0.0001, 0.0001)
H12: at (-5.586, 2.787, 2.910); force (-0.0002, 0.0000, -0.0001)
H13: at (-0.142, 0.537, -2.995); force (-0.0001, -0.0001, -0.0002)
H14: at (2.548, -2.227, 1.279); force (-0.0004, 0.0014, 0.0012)
H15: at (-0.607, -2.805, 0.333); force (0.0018, -0.0041, -0.0042)
H16: at (3.995, -3.404, -3.096); force (0.0602, 0.0219, -0.0295)
H17: at (2.376, -5.918, -1.558); force (0.0087, 0.0167, -0.0093)

C=C/C=C(/C(=O)C(C)=O)c1ccncc1

Energy above the relaxed shape: 0.0564 hartree

C1: at (6.510, -2.275, 0.644); force (0.0347, -0.0468, 0.0211)
C2: at (4.516, -1.005, 0.008); force (-0.0586, 0.0458, -0.0060)
C3: at (1.925, -1.746, 0.751); force (0.0357, -0.0252, -0.0014)
C4: at (-0.211, -0.582, 0.159); force (0.0175, 0.0351, -0.0225)
C5: at (-2.589, -1.479, 0.959); force (-0.0635, 0.0006, 0.0064)
O6: at (-4.551, -0.230, 0.601); force (0.0245, -0.0180, 0.0064)
C7: at (-2.917, -4.176, 2.199); force (-0.1375, 0.2093, 0.0801)
C8: at (-4.985, -4.059, 4.300); force (0.0036, 0.0151, -0.0343)
O9: at (-1.822, -5.795, 1.511); force (0.1189, -0.1949, -0.0706)
C10: at (-0.189, 1.798, -1.330); force (-0.0084, 0.0283, -0.0281)
C11: at (-0.387, 1.835, -4.022); force (0.0211, -0.0068, 0.0166)
C12: at (-0.091, 4.033, -5.415); force (-0.0301, 0.0257, 0.0338)
N13: at (-0.139, 6.330, -4.180); force (0.0160, 0.0020, -0.0183)
C14: at (0.004, 6.455, -1.657); force (-0.0112, -0.1231, -0.0591)
C15: at (-0.034, 4.177, -0.243); force (0.0073, 0.0163, 0.0120)
H16: at (8.392, -1.709, 0.176); force (0.0062, 0.0057, -0.0034)
H17: at (6.394, -4.088, 1.684); force (-0.0025, 0.0132, -0.0074)
H18: at (4.636, 0.863, -0.914); force (0.0031, -0.0136, 0.0014)
H19: at (1.744, -3.544, 1.704); force (0.0046, 0.0002, 0.0041)
H20: at (-6.803, -3.304, 3.590); force (0.0134, -0.0065, -0.0003)
H21: at (-5.190, -5.859, 5.076); force (-0.0056, -0.0293, 0.0138)
H22: at (-4.348, -2.746, 5.696); force (0.0056, 0.0086, 0.0108)
H23: at (-0.425, 0.059, -4.945); force (-0.0036, -0.0143, -0.0108)
H24: at (-0.282, 4.084, -7.484); force (0.0060, -0.0002, 0.0130)
H25: at (0.164, 8.117, -0.833); force (0.0037, 0.0777, 0.0358)
H26: at (0.158, 4.407, 1.769); force (-0.0011, -0.0050, 0.0069)

CC(=O)C[SiH2]c1ccccc1

Energy above the relaxed shape: 0.0200 hartree

C1: at (-1.690, -4.068, -1.558); force (-0.0037, -0.0122, 0.0249)
C2: at (-2.250, -1.992, -3.240); force (0.0696, 0.0053, -0.1426)
O3: at (-1.107, -1.954, -5.490); force (-0.0468, -0.0015, 0.0929)
C4: at (-3.894, 0.106, -2.639); force (-0.0178, 0.0066, 0.0181)
Si5: at (-1.981, 2.939, -1.618); force (0.0030, 0.0022, 0.0004)
C6: at (0.559, 1.931, 0.596); force (-0.0008, -0.0001, -0.0001)
C7: at (2.867, 1.044, -0.348); force (0.0010, -0.0004, -0.0010)
C8: at (4.732, 0.141, 1.270); force (-0.0004, 0.0004, -0.0003)
C9: at (4.317, 0.115, 3.865); force (0.0003, -0.0004, -0.0002)
C10: at (2.041, 0.995, 4.838); force (-0.0011, 0.0006, 0.0001)
C11: at (0.179, 1.896, 3.214); force (0.0009, -0.0005, 0.0000)
H12: at (-3.450, -5.082, -1.215); force (-0.0001, -0.0031, 0.0037)
H13: at (-0.264, -5.362, -2.265); force (-0.0011, 0.0044, -0.0037)
H14: at (-1.083, -3.260, 0.238); force (0.0003, -0.0035, 0.0044)
H15: at (-5.051, 0.682, -4.245); force (0.0027, -0.0028, -0.0005)
H16: at (-5.113, -0.486, -1.087); force (-0.0044, 0.0060, 0.0026)
H17: at (-3.686, 4.748, -0.348); force (-0.0004, -0.0005, 0.0000)
H18: at (-0.841, 4.102, -3.878); force (-0.0006, -0.0005, 0.0001)
H19: at (3.209, 1.048, -2.367); force (-0.0003, -0.0001, 0.0006)
H20: at (6.502, -0.536, 0.507); force (0.0000, 0.0000, 0.0000)
H21: at (5.765, -0.585, 5.123); force (0.0001, 0.0000, 0.0002)
H22: at (1.717, 0.986, 6.855); force (0.0001, 0.0000, 0.0001)
H23: at (-1.581, 2.586, 3.996); force (-0.0004, 0.0001, 0.0003)

C=CC[C@H]1C=C[C@@H]([C@@H]2CO2)C=C1

Energy above the relaxed shape: 0.0962 hartree

C1: at (7.440, -0.862, 0.060); force (0.0003, -0.0003, 0.0006)
C2: at (5.868, -1.300, 1.975); force (0.0000, 0.0008, -0.0005)
C3: at (3.262, -2.360, 1.703); force (0.0016, 0.0049, -0.0055)
C4: at (1.188, -0.511, 2.593); force (-0.0314, -0.0650, 0.0336)
C5: at (0.609, 1.487, 1.009); force (0.2681, 0.0743, 0.0470)
C6: at (-0.897, 2.576, -0.317); force (-0.1522, 0.0410, -0.0857)
C7: at (-3.383, 1.214, -0.308); force (-0.0250, 0.0060, -0.0137)
C8: at (-4.090, 0.447, -2.967); force (-0.0015, -0.0007, 0.0024)
C9: at (-5.625, 2.080, -4.577); force (-0.0004, 0.0000, 0.0003)
O10: at (-6.699, -0.099, -3.384); force (-0.0005, -0.0004, -0.0015)
C11: at (-3.355, -1.059, 1.382); force (0.0002, 0.0008, -0.0004)
C12: at (-1.324, -1.817, 2.667); force (-0.0056, -0.0266, 0.0164)
H13: at (6.900, -1.278, -1.867); force (-0.0002, 0.0000, -0.0003)
H14: at (9.303, -0.083, 0.369); force (-0.0002, -0.0002, 0.0000)
H15: at (6.470, -0.848, 3.883); force (0.0000, 0.0001, 0.0001)
H16: at (2.903, -2.870, -0.264); force (0.0002, -0.0002, 0.0003)
H17: at (3.102, -4.085, 2.829); force (-0.0015, 0.0014, 0.0006)
H18: at (1.689, 0.053, 4.525); force (-0.0007, 0.0061, -0.0040)
H19: at (2.864, 2.888, 0.848); force (-0.0547, -0.0361, 0.0053)
H20: at (-0.781, 4.268, -1.464); force (0.0086, -0.0028, 0.0050)
H21: at (-4.876, 2.505, 0.324); force (-0.0019, -0.0012, 0.0001)
H22: at (-2.805, -0.878, -3.863); force (0.0000, -0.0001, -0.0003)
H23: at (-6.281, 3.872, -3.833); force (0.0000, 0.0000, 0.0000)
H24: at (-5.462, 1.954, -6.611); force (0.0000, 0.0000, -0.0001)
H25: at (-5.099, -2.122, 1.505); force (0.0003, 0.0001, 0.0001)
H26: at (-1.444, -3.498, 3.832); force (-0.0035, -0.0020, 0.0003)

COC/C=[O+]\[O-]

Energy above the relaxed shape: 0.0160 hartree

C1: at (-3.482, -0.834, 1.226); force (0.0237, 0.0214, -0.0100)
O2: at (-1.734, 1.079, 0.203); force (0.0078, -0.0402, 0.0163)
C3: at (0.690, -0.114, -0.102); force (-0.0268, 0.0526, -0.0467)
C4: at (2.385, 1.877, -1.196); force (-0.0241, -0.0576, 0.0174)
O5: at (4.577, 1.216, -1.717); force (0.0320, 0.0434, -0.0236)
O6: at (5.364, -1.127, -1.471); force (-0.0032, -0.0272, 0.0103)
H7: at (-2.865, -1.488, 3.090); force (0.0036, -0.0022, -0.0055)
H8: at (-3.697, -2.400, -0.131); force (-0.0015, 0.0068, 0.0075)
H9: at (-5.131, 0.277, 1.495); force (-0.0210, -0.0007, -0.0008)
H10: at (1.612, -0.667, 1.518); force (0.0133, -0.0187, 0.0477)
H11: at (0.590, -1.703, -1.368); force (0.0005, -0.0093, -0.0070)
H12: at (1.860, 3.735, -1.541); force (-0.0044, 0.0318, -0.0054)

CS[C@@H]1COC(=O)[C@@H]1c1ccc(C#N)cc1

Energy above the relaxed shape: 0.3314 hartree

C1: at (-4.095, -1.206, -2.143); force (0.0347, 0.0745, -0.0453)
S2: at (-3.165, -3.047, 0.322); force (0.0214, -0.0487, 0.0285)
C3: at (0.412, -3.823, -0.598); force (-0.1766, -0.0521, -0.0868)
C4: at (0.963, -6.179, 0.591); force (-0.0476, -0.0922, 0.0513)
O5: at (1.805, -5.484, 3.042); force (0.0258, 0.0055, -0.0106)
C6: at (2.583, -2.939, 2.863); force (-0.0197, -0.0994, 0.1911)
O7: at (3.142, -1.946, 4.779); force (0.0277, 0.0235, 0.0152)
C8: at (1.904, -2.083, 0.667); force (-0.0070, 0.0053, -0.1139)
C9: at (0.944, 0.174, 0.243); force (-0.0389, 0.3060, 0.0380)
C10: at (-0.308, 1.749, 2.340); force (0.0363, -0.0413, -0.0429)
C11: at (-0.652, 4.432, 1.978); force (-0.0653, -0.1173, 0.1471)
C12: at (-0.015, 5.831, 0.195); force (0.0402, 0.1161, -0.1944)
C13: at (-1.002, 8.479, -0.503); force (0.0438, -0.2533, 0.0626)
N14: at (-1.067, 10.514, -0.683); force (-0.0195, 0.2182, -0.0288)
C15: at (1.503, 4.789, -1.773); force (0.0001, -0.0504, -0.0625)
C16: at (1.871, 2.111, -1.618); force (0.0378, -0.0539, -0.0118)
H17: at (-6.072, -0.930, -1.862); force (-0.0167, -0.0017, -0.0086)
H18: at (-3.201, 0.832, -1.829); force (-0.0200, -0.0376, -0.0121)
H19: at (-3.528, -1.722, -4.204); force (-0.0147, -0.0004, 0.0368)
H20: at (-0.324, -3.830, -2.779); force (0.0478, 0.0037, 0.0487)
H21: at (2.211, -7.255, -0.402); force (0.0596, -0.0197, -0.0275)
H22: at (-0.405, -8.007, 0.957); force (0.0084, 0.0595, -0.0105)
H23: at (3.451, -2.356, -0.305); force (0.1037, 0.0025, -0.0617)
H24: at (-0.688, 0.615, 4.110); force (-0.0039, 0.0288, -0.0202)
H25: at (-1.782, 5.335, 3.355); force (-0.0108, 0.0034, 0.0212)
H26: at (1.980, 5.481, -4.010); force (-0.0122, -0.0041, 0.0781)
H27: at (3.350, 1.164, -3.000); force (-0.0343, 0.0250, 0.0191)

C#CC[C@@H](O)CC(=O)CC(=O)OC

Energy above the relaxed shape: 0.1513 hartree

C1: at (-5.511, -3.687, 2.673); force (0.0365, 0.1440, 0.0525)
C2: at (-4.955, -1.416, 3.499); force (-0.0283, -0.1268, -0.0262)
C3: at (-4.184, 1.141, 4.665); force (-0.0052, -0.0697, -0.0882)
C4: at (-2.653, 2.307, 2.425); force (-0.0184, 0.0645, 0.0498)
O5: at (-2.086, 4.731, 3.693); force (0.0272, 0.0462, -0.0555)
C6: at (-0.209, 1.015, 1.787); force (0.0391, -0.0555, 0.0366)
C7: at (1.449, 2.428, 0.032); force (-0.0815, 0.0123, -0.0209)
O8: at (0.476, 4.403, -0.608); force (0.0295, 0.0325, -0.0215)
C9: at (3.501, 1.168, -1.294); force (0.0159, -0.0292, 0.0614)
C10: at (2.558, -0.771, -3.063); force (0.1393, -0.0012, 0.0094)
O11: at (0.580, -1.375, -3.614); force (-0.1051, -0.0210, -0.0228)
O12: at (4.776, -2.063, -4.179); force (-0.0251, 0.0997, 0.0759)
C13: at (3.891, -3.632, -5.835); force (0.0697, -0.1660, -0.0466)
H14: at (-5.914, -5.511, 1.971); force (-0.0024, -0.0049, -0.0037)
H15: at (-3.222, 0.774, 6.334); force (0.0236, 0.0007, 0.0274)
H16: at (-5.953, 1.970, 4.967); force (-0.0184, 0.0282, 0.0054)
H17: at (-4.069, 2.758, 0.863); force (0.0281, -0.0165, 0.0118)
H18: at (-1.307, 6.049, 2.349); force (-0.0297, -0.0574, 0.0465)
H19: at (-0.665, -0.938, 1.050); force (0.0111, 0.0177, 0.0074)
H20: at (1.294, 0.748, 3.499); force (-0.0474, 0.0009, -0.0229)
H21: at (4.602, 0.313, 0.338); force (-0.0066, -0.0051, -0.0251)
H22: at (4.787, 2.361, -2.129); force (0.0243, 0.0308, -0.0255)
H23: at (2.966, -5.390, -4.872); force (0.0046, 0.0325, -0.0223)
H24: at (2.947, -3.018, -7.470); force (-0.0167, 0.0149, -0.0153)
H25: at (6.012, -4.705, -6.613); force (-0.0641, 0.0283, 0.0124)